A relaxed molecule: computed positions (Å); atoms in the order of the SMILES, hydrogens last

F/C=C/[C@H]1C[C@@H]1OC(F)(F)F

| atom | x (Å) | y (Å) | z (Å) |
| --- | --- | --- | --- |
| F1 | 1.826 | 0.198 | 3.495 |
| C2 | 1.427 | -0.368 | 2.347 |
| C3 | 1.180 | 0.360 | 1.268 |
| C4 | 0.721 | -0.224 | -0.010 |
| C5 | 0.003 | -1.551 | -0.079 |
| C6 | -0.748 | -0.290 | -0.306 |
| O7 | -1.179 | -0.086 | -1.636 |
| C8 | -1.382 | 1.199 | -1.969 |
| F9 | -1.814 | 1.236 | -3.216 |
| F10 | -2.292 | 1.789 | -1.188 |
| F11 | -0.271 | 1.937 | -1.888 |
| H12 | 1.347 | -1.442 | 2.420 |
| H13 | 1.317 | 1.433 | 1.321 |
| H14 | 1.328 | 0.006 | -0.875 |
| H15 | 0.192 | -2.156 | -0.951 |
| H16 | -0.204 | -2.094 | 0.830 |
| H17 | -1.449 | 0.052 | 0.442 |

Bonds of each atom but hydrogen, with their lengths:
F1: C2 1.341
C2: F1 1.341, C3 1.325, H12 1.079
C3: C2 1.325, C4 1.478, H13 1.083
C4: C3 1.478, C5 1.510, C6 1.500, H14 1.081
C5: C4 1.510, C6 1.485, H15 1.078, H16 1.079
C6: C4 1.500, C5 1.485, O7 1.413, H17 1.081
O7: C6 1.413, C8 1.343
C8: O7 1.343, F9 1.320, F10 1.336, F11 1.336
F9: C8 1.320
F10: C8 1.336
F11: C8 1.336

Angles: F1–C2–C3 121°, C2–C3–C4 123°, C3–C4–C5 122°, C3–C4–C6 119°, C5–C4–C6 59°, C4–C5–C6 60°, C4–C6–C5 61°, C4–C6–O7 119°, C5–C6–O7 115°, C6–O7–C8 115°, O7–C8–F9 108°, O7–C8–F10 112°, O7–C8–F11 113°, F9–C8–F10 108°, F9–C8–F11 108°, F10–C8–F11 107°

C2=C3 E: F1 and C4 on opposite sides